Calculated tautomeric equilibria (gas phase, 298.15 K, from a machine-learned potential, ±0.016 eV)

tautomer A: tautomer B; ΔH (A to B) (eV); ΔG (A to B) (eV)
- O=C1C=NC(=O)NC1: Oc1cnc(O)nc1; -0.517; -0.460
- O=c1ncc(O)c[nH]1: Oc1cnc(O)nc1; -0.238; -0.205
- O=C1C=NC(O)=NC1: Oc1cnc(O)nc1; -0.826; -0.802
- C#Cc1nnc(F)[nH]1: C#Cc1nc(F)n[nH]1; -0.372; -0.366
- C#Cc1n[nH]c(F)n1: C#Cc1nc(F)n[nH]1; -0.114; -0.112
- CC(C=[N+]([O-])O)CF: CC(CF)C[N+](=O)[O-]; -0.505; -0.504
- CC#CC(C)N=O: CC#CC(C)=NO; -0.834; -0.816